**Isomers, calculated (isolated molecules, 298.15 K)**

**C6H8N2O2 (±0.8 kJ/mol)**

| isomer | relative enthalpy (kJ/mol) |
| --- | --- |
| C#CC/C(=N/O)NC(C)=O | 0.0 |
| C#CC/C(=N\O)NC(C)=O | 13.1 |

**C8H11Cl (±0.8 kJ/mol)**

| isomer | relative enthalpy (kJ/mol) |
| --- | --- |
| C#C[C@H]1CC[C@H](Cl)CC1 | 0.0 |
| C#C[C@H]1CC[C@@H](Cl)CC1 | 1.0 |

**C11H20OS (±1 kJ/mol)**

| isomer | relative enthalpy (kJ/mol) |
| --- | --- |
| CC(C)[C@@H]1CS[C@H](C=O)C[C@@H](C)C1 | 0.0 |
| CC(C)[C@@H]1CS[C@H](C=O)C[C@H](C)C1 | 1.9 |
| CC(C)[C@@H]1CS[C@@H](C=O)C[C@@H](C)C1 | 3.3 |
| CC(C)[C@@H]1CS[C@@H](C=O)C[C@H](C)C1 | 4.2 |

**C10H20OSi (±0.9 kJ/mol)**

| isomer | relative enthalpy (kJ/mol) |
| --- | --- |
| CC(=O)C[C@@H]1CC[C@H]1[Si](C)(C)C | 0.0 |
| CC(=O)C[C@@H]1CC[C@@H]1[Si](C)(C)C | 6.1 |

**C12H9F5 (±1.1 kJ/mol)**

| isomer | relative enthalpy (kJ/mol) |
| --- | --- |
| FC(F)/C=C/C=C/c1ccc(C(F)(F)F)cc1 | 0.0 |
| FC(F)/C=C\C=C\c1ccc(C(F)(F)F)cc1 | 8.6 |
| FC(F)/C=C/C=C\c1ccc(C(F)(F)F)cc1 | 12.3 |
| FC(F)/C=C\C=C/c1ccc(C(F)(F)F)cc1 | 18.9 |

**C6H8F3NO3 (±2 kJ/mol)**

| isomer | relative enthalpy (kJ/mol) |
| --- | --- |
| COC(=O)CNC(=O)CC(F)(F)F | 0.0 |
| NC(=O)CC(=O)C[C@@H](O)C(F)(F)F | 6.8 |
| CC(=O)CN(C=O)COC(F)(F)F | 63.6 |
| COCCC(=O)/N=C/OC(F)(F)F | 152.1 |
| COC[C@@H]1NC(=O)[C@H]1OC(F)(F)F | 166.9 |